Bond dissociation enthalpies, calculated (gas phase, 298.15 K, ±0.019 eV):

CP(C)C(O)CCCl:

bond	radicals formed	bond dissociation enthalpy (eV)
C-P	methyl radical ([CH3]) + C[P]C(O)CCCl	3.244
C-P	C[P]C + O[CH]CCCl	2.904
C-O	CP(C)[CH]CCCl + hydroxyl radical ([OH])	3.873
C-C	CP(C)[CH]O + [CH2]CCl	3.570
C-C	[CH2]C(O)P(C)C + [CH2]Cl	3.819
C-Cl	[CH2]CC(O)P(C)C + chlorine atom ([Cl])	3.706
C-H	[CH2]P(C)C(O)CCCl + hydrogen atom ([H])	4.187
C-H	CP(C)[C](O)CCCl + hydrogen atom ([H])	3.890
O-H	CP(C)C([O])CCCl + hydrogen atom ([H])	4.175
C-H	CP(C)C(O)[CH]CCl + hydrogen atom ([H])	4.192
C-H	CP(C)C(O)C[CH]Cl + hydrogen atom ([H])	4.224

CP(C)CC(N)O:

bond	radicals formed	bond dissociation enthalpy (eV)
C-P	methyl radical ([CH3]) + C[P]CC(N)O	3.244
C-P	C[P]C + [CH2]C(N)O	3.222
C-C	[CH2]P(C)C + N[CH]O	3.565
C-N	CP(C)C[CH]O + amino radical ([NH2])	3.796
C-O	CP(C)C[CH]N + hydroxyl radical ([OH])	4.046
C-H	[CH2]P(C)CC(N)O + hydrogen atom ([H])	4.228
C-H	CP(C)[CH]C(N)O + hydrogen atom ([H])	4.205
C-H	CP(C)C[C](N)O + hydrogen atom ([H])	4.043
N-H	CP(C)CC([NH])O + hydrogen atom ([H])	4.428
O-H	CP(C)CC(N)[O] + hydrogen atom ([H])	4.622

CP(C)CCO:

bond	radicals formed	bond dissociation enthalpy (eV)
C-P	methyl radical ([CH3]) + C[P]CCO	3.236
C-P	C[P]C + [CH2]CO	3.186
C-C	[CH2]P(C)C + [CH2]O	3.546
C-O	[CH2]CP(C)C + hydroxyl radical ([OH])	4.042
C-H	[CH2]P(C)CCO + hydrogen atom ([H])	4.221
C-H	CP(C)[CH]CO + hydrogen atom ([H])	4.168
C-H	CP(C)C[CH]O + hydrogen atom ([H])	4.060
O-H	CP(C)CC[O] + hydrogen atom ([H])	4.582

CS(=O)CC(O)O:

bond	radicals formed	bond dissociation enthalpy (eV)
C-S	methyl radical ([CH3]) + O=[S]CC(O)O	2.418
C-S	C[S]=O + [CH2]C(O)O	2.494
C-C	[CH2]S(C)=O + O[CH]O	4.052
C-O	CS(=O)C[CH]O + hydroxyl radical ([OH])	4.168
C-H	[CH2]S(=O)CC(O)O + hydrogen atom ([H])	4.412
C-H	CS(=O)[CH]C(O)O + hydrogen atom ([H])	4.403
C-H	CS(=O)C[C](O)O + hydrogen atom ([H])	4.010
O-H	CS(=O)CC([O])O + hydrogen atom ([H])	4.656

CSC(C)O:

bond	radicals formed	bond dissociation enthalpy (eV)
C-S	methyl radical ([CH3]) + CC(O)[S]	3.248
C-S	C[S] + C[CH]O	3.088
C-C	CS[CH]O + methyl radical ([CH3])	3.686
C-O	C[CH]SC + hydroxyl radical ([OH])	3.934
C-H	[CH2]SC(C)O + hydrogen atom ([H])	4.106
C-H	CS[C](C)O + hydrogen atom ([H])	4.004
C-H	[CH2]C(O)SC + hydrogen atom ([H])	4.412
O-H	CSC(C)[O] + hydrogen atom ([H])	4.472

CSCC(O)CC(=O)O:

bond	radicals formed	bond dissociation enthalpy (eV)
C-S	methyl radical ([CH3]) + O=C(O)CC(O)C[S]	3.185
C-S	C[S] + [CH2]C(O)CC(=O)O	3.218
C-C	[CH2]SC + O=C(O)C[CH]O	3.442
C-O	CSC[CH]CC(=O)O + hydroxyl radical ([OH])	4.182
C-C	CSC[CH]O + [CH2]C(=O)O	3.572
C-C	[CH2]C(O)CSC + O=[C]O	4.088
C-O	CSCC(O)C[C]=O + hydroxyl radical ([OH])	4.772
C-H	[CH2]SCC(O)CC(=O)O + hydrogen atom ([H])	4.060
C-H	CS[CH]C(O)CC(=O)O + hydrogen atom ([H])	4.101
C-H	CSC[C](O)CC(=O)O + hydrogen atom ([H])	4.052
O-H	CSCC([O])CC(=O)O + hydrogen atom ([H])	4.653
C-H	CSCC(O)[CH]C(=O)O + hydrogen atom ([H])	4.182
O-H	CSCC(O)CC([O])=O + hydrogen atom ([H])	4.806

CSCCO:

bond	radicals formed	bond dissociation enthalpy (eV)
C-S	methyl radical ([CH3]) + OCC[S]	3.201
C-S	C[S] + [CH2]CO	3.242
C-C	[CH2]SC + [CH2]O	3.493
C-O	[CH2]CSC + hydroxyl radical ([OH])	4.118
C-H	[CH2]SCCO + hydrogen atom ([H])	4.073
C-H	CS[CH]CO + hydrogen atom ([H])	4.080
C-H	CSC[CH]O + hydrogen atom ([H])	4.051
O-H	CSCC[O] + hydrogen atom ([H])	4.617

C[Si](C)(C)CC(O)O:

bond	radicals formed	bond dissociation enthalpy (eV)
C-Si	methyl radical ([CH3]) + C[Si](C)CC(O)O	4.012
C-Si	C[Si](C)C + [CH2]C(O)O	4.008
C-C	[CH2][Si](C)(C)C + O[CH]O	3.882
C-O	C[Si](C)(C)C[CH]O + hydroxyl radical ([OH])	4.319
C-H	[CH2][Si](C)(C)CC(O)O + hydrogen atom ([H])	4.391
C-H	C[Si](C)(C)[CH]C(O)O + hydrogen atom ([H])	4.290
C-H	C[Si](C)(C)C[C](O)O + hydrogen atom ([H])	4.150
O-H	C[Si](C)(C)CC([O])O + hydrogen atom ([H])	4.577